Geometry, computed (gas phase, Å, at the energy minimum)

19
C6H7ClN2O2S
C 0.6500 -0.8711 0.1250
H -0.6807 2.0907 -0.7615
H -2.7629 -2.8324 -0.1818
S 2.0269 1.5214 -0.3101
H -2.7470 0.7337 -0.7210
C -0.4966 -1.6456 0.1540
O 2.9670 0.8967 -1.1751
C 0.5996 0.4840 -0.2050
N 2.7124 1.5533 1.1708
O 1.5427 2.8405 -0.5486
H -3.6719 -1.4923 -0.6026
C -1.7351 -1.0785 -0.1577
H -0.4232 -2.6898 0.4234
H 3.0695 0.6533 1.4590
N -2.8878 -1.8405 -0.0789
C -1.7950 0.2790 -0.4841
C -0.6419 1.0427 -0.5048
Cl 2.1412 -1.6480 0.5347
H 2.1329 2.0030 1.8644
SMILES: Nc1ccc(S(N)(=O)=O)c(Cl)c1

28
C8H18SSi
H 1.0296 -0.1240 1.2472
H 1.0765 2.8613 0.6190
C 1.4826 1.8639 0.4541
H 1.0590 2.1085 -1.7532
H 1.8931 0.6121 -1.3002
H 0.3484 -3.1683 -1.2954
C -0.1332 0.7082 -0.4245
C 0.5388 1.2746 3.6792
H 2.5140 1.8242 0.8005
C -1.1355 -0.7571 -2.8920
H -0.0158 1.5516 4.5722
C 1.1713 1.3606 -0.9716
C -2.2154 -1.4995 -0.1153
H -1.4561 -1.7066 -3.3236
H -1.9838 -1.5742 0.9482
H -2.5732 -2.4724 -0.4555
H 1.5625 -1.8991 -1.4127
H -0.2735 -0.4069 -3.4621
H -0.9425 1.4436 -0.4835
H -1.9437 -0.0380 -3.0340
H -3.0330 -0.7850 -0.2225
Si -0.7158 -0.9470 -1.0803
C 0.5026 0.7984 0.9898
H 0.9131 -2.3603 0.1619
C 0.6563 -2.2043 -0.8870
S -0.6340 1.2092 2.3134
H 1.0028 0.3025 3.8362
H 1.3051 2.0242 3.4916
SMILES: CS[C@@H]1CC[C@H]1[Si](C)(C)C

17
C5H7NO4
O 0.2710 -0.6998 -1.8582
N -0.0395 -0.4870 2.1286
C 0.1180 -0.7806 0.7380
H -2.7444 -0.0273 -1.8990
O 1.6217 1.1099 -0.0164
H 0.1532 -1.8321 0.4658
C -0.6966 -0.1782 -1.3582
C -1.8098 0.4930 -2.0981
C 1.4757 -0.0101 0.7880
O -0.8978 -0.1358 -0.0282
H 1.8249 0.8035 -0.9045
O 1.5540 0.9174 3.1611
H 2.3245 -0.6939 0.7338
H -1.9160 1.5149 -1.7412
H -1.5948 0.4819 -3.1601
C 1.0879 0.3003 2.2501
H -0.7319 -0.7761 2.7985
SMILES: CC(=O)O[C@@H]1NC(=O)[C@@H]1O

17
C5H7NO4
H 1.6997 -3.3116 -0.1488
C -0.2529 1.7939 0.1297
O -0.2722 2.0246 -1.0520
C -0.6119 2.7507 1.2216
O 0.0977 0.5860 0.6277
O 1.8394 -2.3745 0.0112
H 1.3609 0.0080 -0.8950
H -1.0470 -0.3354 -1.9863
O -0.9306 -3.1465 -1.3172
N -0.5954 -0.8040 -1.2182
H 0.2168 -1.8514 1.2119
C 0.5859 -1.7814 0.1874
C -0.4668 -2.1276 -0.8855
H -1.4890 2.3811 1.7493
C 0.4819 -0.3514 -0.3676
H -0.8194 3.7242 0.7932
H 0.2030 2.8150 1.9386
SMILES: CC(=O)O[C@@H]1NC(=O)[C@H]1O

35
C11H15ClFN5O2
H 2.7290 2.4390 3.1935
C -3.0263 -0.0707 -0.7654
C -1.1454 1.2668 -1.3500
H 3.0588 -1.0568 1.6898
C 2.2040 0.8362 1.8760
C -3.7072 -0.7810 0.2174
H 0.6542 2.2436 1.2995
C 3.2208 1.6401 2.6428
Cl -5.6166 -2.5802 0.7910
C 1.3809 1.5916 0.8214
H -1.5902 1.2168 -2.3386
O -0.2015 -0.8745 -1.6469
H 2.6043 -0.1678 -0.9208
N -3.3278 -0.1825 -2.0552
C 0.9002 -1.7885 -1.6280
H 1.0014 -2.2091 0.3482
F 1.2709 0.3678 2.8469
H 0.0868 -0.0871 0.7411
N -4.9792 -1.7201 -1.5726
H 3.7400 0.9969 3.3513
N -4.2961 -0.9996 -2.4344
H -3.4702 -0.6927 1.2654
H 1.6123 -1.4995 -2.4059
C 0.1337 0.4668 -1.2918
C 2.0056 -0.4974 -0.0604
C 0.7922 0.4084 0.0704
C -4.6857 -1.6073 -0.2734
H 0.8251 0.8931 -2.0338
H 3.9489 2.0641 1.9560
N 2.7592 -0.2581 1.1557
H 0.4687 -2.7552 -1.8640
H 2.0481 2.1860 0.1936
O -2.0692 0.7678 -0.3690
H -0.9512 2.3013 -1.0742
N 1.6215 -1.8583 -0.3754
SMILES: C[C@@]1(F)C[C@@H]2[C@H](NCO[C@H]2COc2cc(Cl)nnn2)N1